## Bond dissociation enthalpies, calculated (gas phase, 298.15 K, from a machine-learned potential, ±1.8 kJ/mol)

### C[N+]([O-])=CCC(=O)O

bond: radicals formed | bond dissociation enthalpy (kJ/mol)
- O-H: C[N+]([O-])=CCC([O])=O + [H] | 474
- C-H: C[N+]([O-])=[C]CC(=O)O + [H] | 473
- C-O: C[N+]([O-])=CC[C]=O + [OH] | 471
- C-C: [CH]=[N+](C)[O-] + [CH2]C(=O)O | 445
- C-H: [CH2][N+]([O-])=CCC(=O)O + [H] | 400
- C-H: C[N+]([O-])=C[CH]C(=O)O + [H] | 335
- C-C: [CH2]C=[N+](C)[O-] + O=[C]O | 297

### C[N+]([O-])=CCCO

- C-H: C[N+]([O-])=[C]CCO + [H] | 463
- C-C: [CH]=[N+](C)[O-] + [CH2]CO | 461
- O-H: C[N+]([O-])=CCC[O] + [H] | 443
- C-O: [CH2]CC=[N+](C)[O-] + [OH] | 407
- C-H: [CH2][N+]([O-])=CCCO + [H] | 398
- C-H: C[N+]([O-])=CC[CH]O + [H] | 384
- C-H: C[N+]([O-])=C[CH]CO + [H] | 325
- C-C: [CH2]C=[N+](C)[O-] + [CH2]O | 271

### C[N+]([O-])=CCCl

- C-H: C[N+]([O-])=[C]CCl + [H] | 481
- C-C: [CH]=[N+](C)[O-] + [CH2]Cl | 436
- C-H: [CH2][N+]([O-])=CCCl + [H] | 403
- C-H: C[N+]([O-])=C[CH]Cl + [H] | 323
- C-Cl: [CH2]C=[N+](C)[O-] + [Cl] | 244

### C[N+]([O-])=CCF

- C-H: C[N+]([O-])=[C]CF + [H] | 480
- C-C: [CH]=[N+](C)[O-] + [CH2]F | 449
- C-H: [CH2][N+]([O-])=CCF + [H] | 400
- C-F: [CH2]C=[N+](C)[O-] + [F] | 361
- C-H: C[N+]([O-])=C[CH]F + [H] | 324

### C[N+]([O-])=CCN

- C-H: C[N+]([O-])=[C]CN + [H] | 475
- C-C: [CH]=[N+](C)[O-] + [CH2]N | 416
- N-H: C[N+]([O-])=CC[NH] + [H] | 415
- C-H: [CH2][N+]([O-])=CCN + [H] | 399
- C-H: C[N+]([O-])=C[CH]N + [H] | 296
- C-N: [CH2]C=[N+](C)[O-] + [NH2] | 253

### C[N+]([O-])=CCc1ccccc1

- C-H: C[N+]([O-])=CCc1cc[c]cc1 + [H] | 472
- C-H: C[N+]([O-])=[C]Cc1ccccc1 + [H] | 471
- C-H: C[N+]([O-])=CCc1c[c]ccc1 + [H] | 470
- C-H: C[N+]([O-])=CCc1[c]cccc1 + [H] | 470
- C-C: [CH]=[N+](C)[O-] + [CH2]c1ccccc1 | 399
- C-H: [CH2][N+]([O-])=CCc1ccccc1 + [H] | 399
- C-C: [CH2]C=[N+](C)[O-] + [c]1ccccc1 | 328
- C-H: C[N+]([O-])=C[CH]c1ccccc1 + [H] | 300